## Conformers (computed, gas phase, atoms numbered as in the SMILES, hydrogens last, machine-learned potential, ±0.4 kJ/mol)

### O=[N+]([O-])c1ccc(CCCCO)cc1

{"conformer": "1", "shape": "O1-N2-C4-C5 0°; C6-C7-C8-C9 -74°; C7-C8-C9-C10 -63°; C8-C9-C10-C11 -178°; C9-C10-C11-O12 62°", "delta_e_kj_per_mol": 0.0}
{"conformer": "2", "shape": "O1-N2-C4-C5 -1°; C6-C7-C8-C9 -99°; C7-C8-C9-C10 63°; C8-C9-C10-C11 73°; C9-C10-C11-O12 -70°", "delta_e_kj_per_mol": 0.3}
{"conformer": "3", "shape": "O1-N2-C4-C5 0°; C6-C7-C8-C9 -85°; C7-C8-C9-C10 -179°; C8-C9-C10-C11 -179°; C9-C10-C11-O12 63°", "delta_e_kj_per_mol": 0.4}
{"conformer": "4", "shape": "O1-N2-C4-C5 0°; C6-C7-C8-C9 -70°; C7-C8-C9-C10 -62°; C8-C9-C10-C11 -178°; C9-C10-C11-O12 -62°", "delta_e_kj_per_mol": 1.0}
{"conformer": "5", "shape": "O1-N2-C4-C5 -179°; C6-C7-C8-C9 79°; C7-C8-C9-C10 177°; C8-C9-C10-C11 58°; C9-C10-C11-O12 54°", "delta_e_kj_per_mol": 1.4}

### O=[N+]([O-])c1ccc(CCO)cc1

{"conformer": "1", "shape": "O1-N2-C4-C5 179°; C6-C7-C8-C9 -94°; C7-C8-C9-O10 63°; C8-C9-O10-H19 -65°", "delta_e_kj_per_mol": 0.0}
{"conformer": "2", "shape": "O1-N2-C4-C5 0°; C6-C7-C8-C9 -102°; C7-C8-C9-O10 -68°; C8-C9-O10-H19 173°", "delta_e_kj_per_mol": 2.4}
{"conformer": "3", "shape": "O1-N2-C4-C5 1°; C6-C7-C8-C9 -89°; C7-C8-C9-O10 180°; C8-C9-O10-H19 -180°", "delta_e_kj_per_mol": 3.0}
{"conformer": "4", "shape": "O1-N2-C4-C5 0°; C6-C7-C8-C9 -89°; C7-C8-C9-O10 64°; C8-C9-O10-H19 73°", "delta_e_kj_per_mol": 5.9}

### O=[N+]([O-])c1ccc(CCc2ccncc2)cc1

{"conformer": "1", "shape": "O1-N2-C4-C5 1°; C6-C7-C8-C9 -84°; C7-C8-C9-C10 -64°; C8-C9-C10-C11 -81°", "delta_e_kj_per_mol": 0.0}
{"conformer": "2", "shape": "O1-N2-C4-C5 -179°; C6-C7-C8-C9 -96°; C7-C8-C9-C10 62°; C8-C9-C10-C11 -99°", "delta_e_kj_per_mol": 0.0}
{"conformer": "3", "shape": "O1-N2-C4-C5 -179°; C6-C7-C8-C9 81°; C7-C8-C9-C10 62°; C8-C9-C10-C11 82°", "delta_e_kj_per_mol": 0.0}
{"conformer": "4", "shape": "O1-N2-C4-C5 0°; C6-C7-C8-C9 -89°; C7-C8-C9-C10 -180°; C8-C9-C10-C11 -89°", "delta_e_kj_per_mol": 3.4}

### OB(O)CCC(F)(F)F

{"conformer": "1", "shape": "H10-O1-B2-O3 180°; O1-B2-O3-H11 0°; O1-B2-C4-C5 -179°; B2-C4-C5-C6 -179°; C4-C5-C6-F7 60°", "delta_e_kj_per_mol": 0.0}
{"conformer": "2", "shape": "H10-O1-B2-O3 0°; O1-B2-O3-H11 0°; O1-B2-C4-C5 180°; B2-C4-C5-C6 -179°; C4-C5-C6-F7 -61°", "delta_e_kj_per_mol": 11.0}
{"conformer": "3", "shape": "H10-O1-B2-O3 -3°; O1-B2-O3-H11 0°; O1-B2-C4-C5 -40°; B2-C4-C5-C6 -73°; C4-C5-C6-F7 -64°", "delta_e_kj_per_mol": 12.8}

### OB(O)CCCc1ccccc1

{"conformer": "1", "shape": "H13-O1-B2-O3 1°; O1-B2-O3-H14 178°; O1-B2-C4-C5 -38°; B2-C4-C5-C6 -61°; C4-C5-C6-C7 -58°", "delta_e_kj_per_mol": 0.0}
{"conformer": "2", "shape": "H13-O1-B2-O3 -170°; O1-B2-O3-H14 2°; O1-B2-C4-C5 -25°; B2-C4-C5-C6 -77°; C4-C5-C6-C7 65°", "delta_e_kj_per_mol": 0.6}
{"conformer": "3", "shape": "H13-O1-B2-O3 4°; O1-B2-O3-H14 -177°; O1-B2-C4-C5 42°; B2-C4-C5-C6 81°; C4-C5-C6-C7 -58°", "delta_e_kj_per_mol": 2.9}
{"conformer": "4", "shape": "H13-O1-B2-O3 0°; O1-B2-O3-H14 0°; O1-B2-C4-C5 3°; B2-C4-C5-C6 -179°; C4-C5-C6-C7 179°", "delta_e_kj_per_mol": 14.6}

### OB(O)CCc1ccc(F)cc1

{"conformer": "1", "shape": "H13-O1-B2-O3 2°; O1-B2-O3-H14 -178°; O1-B2-C4-C5 -150°; B2-C4-C5-C6 -64°; C4-C5-C6-C7 -63°", "delta_e_kj_per_mol": 0.0}
{"conformer": "2", "shape": "H13-O1-B2-O3 0°; O1-B2-O3-H14 -178°; O1-B2-C4-C5 38°; B2-C4-C5-C6 67°; C4-C5-C6-C7 83°", "delta_e_kj_per_mol": 1.7}
{"conformer": "3", "shape": "H13-O1-B2-O3 -180°; O1-B2-O3-H14 0°; O1-B2-C4-C5 -173°; B2-C4-C5-C6 -180°; C4-C5-C6-C7 -81°", "delta_e_kj_per_mol": 3.6}